**Bonds broken and formed, computed (isolated molecules, 298.15 K, bond dissociation enthalpies in kJ/mol, from a machine-learned potential, ±2 kJ/mol)**

O=CC1CCN(C=O)CC1 + [H][H] -> O=CC1CCNCC1 + C=O; broken N-C in O=CC1CCN(C=O)CC1 398.0, H-H in [H][H] 435.4; formed N-H in O=CC1CCNCC1 400.9, C-H in C=O 368.5; ΔH 833.4 - 769.4 = 64.0 kJ/mol

O=CC1CCN(c2ccccc2)CC1 + O -> OC1CCN(c2ccccc2)CC1 + C=O; broken C-C in O=CC1CCN(c2ccccc2)CC1 330.4, O-H in O 496.4; formed C-O in OC1CCN(c2ccccc2)CC1 401.3, C-H in C=O 368.5; ΔH 826.8 - 769.8 = 57.0 kJ/mol